Conformers of CP(C)C(=O)CB(O)O, calculated (isolated molecules, atoms numbered as in the SMILES, hydrogens last, ±0.4 kJ/mol)

conformer,shape,energy above the lowest (kJ/mol)
1,C1-P2-C4-O5 -127°; P2-C4-C6-B7 138°; C4-C6-B7-O8 25°; C6-B7-O8-H18 -3°; C6-B7-O9-H19 -178°; hydrogen bond O8-H···O5 1.92 Å,0.0
2,C1-P2-C4-O5 20°; P2-C4-C6-B7 133°; C4-C6-B7-O8 32°; C6-B7-O8-H18 -3°; C6-B7-O9-H19 -178°; hydrogen bond O8-H···O5 1.98 Å,0.6
3,C1-P2-C4-O5 123°; P2-C4-C6-B7 -133°; C4-C6-B7-O8 154°; C6-B7-O8-H18 -3°; C6-B7-O9-H19 3°; hydrogen bond O9-H···O5 1.94 Å,12.5
4,C1-P2-C4-O5 136°; P2-C4-C6-B7 102°; C4-C6-B7-O8 171°; C6-B7-O8-H18 180°; C6-B7-O9-H19 178°,29.5